# Electron affinities of radicals (calculated, gas phase, 298.15 K, from a machine-learned potential, ±0.6 kcal/mol)

radical,anion,electron affinity (kcal/mol)
[O]Oc1ccccc1,[O-]Oc1ccccc1,45.7
[NH]C(=O)c1ccncc1Cc1ccccc1,[NH-]C(=O)c1ccncc1Cc1ccccc1,79.8
[O]C(=O)c1ccc2cc(-c3ccccc3)oc2c1,O=C([O-])c1ccc2cc(-c3ccccc3)oc2c1,84.6